# Calculated bond dissociation enthalpies of CC(C)CC=NCF (isolated molecules, 298.15 K, ±0.02 eV)

bond: radicals formed | bond dissociation enthalpy (eV)
- C-C: isopropyl radical (C[CH]C) + [CH2]C=NCF | 3.343
- C-N: CC(C)CC=[N] + [CH2]F | 3.496
- C-H: CC(C)CC=N[CH]F + hydrogen atom ([H]) | 3.718
- C-H: CC(C)[CH]C=NCF + hydrogen atom ([H]) | 3.817
- C-C: methyl radical ([CH3]) + C[CH]CC=NCF | 3.840
- C-C: [CH2]C(C)C + [CH]=NCF | 4.046
- C-H: C[C](C)CC=NCF + hydrogen atom ([H]) | 4.215
- C-H: CC(C)C[C]=NCF + hydrogen atom ([H]) | 4.299
- C-H: [CH2]C(C)CC=NCF + hydrogen atom ([H]) | 4.439
- C-F: [CH2]N=CCC(C)C + fluorine atom ([F]) | 4.572